Enthalpies of isomers (calculated, isolated molecules, 298.15 K)

C14H17N (±1 kJ/mol)

isomer: ΔH relative to the lowest isomer listed (kJ/mol)
- CC#C[C@@H]1CC[C@@H](c2ccncc2)CC1: 0
- CC#C[C@@H]1CC[C@H](c2ccncc2)CC1: 10

C13H13N (±1 kJ/mol)

- C=C/C=C/C=C/C=C/c1ccncc1: 0
- C=C/C=C/C=C\C=C\c1ccncc1: 6
- C=C/C=C/C=C/C=C\c1ccncc1: 10
- C=C/C=C/C=C\C=C/c1ccncc1: 17

C5H10OS (±1.4 kJ/mol)

- CO[C@H]1CCSC1: 0
- C=CC[C@H](O)CS: 17

C10H10F3NO4 (±3 kJ/mol)

- O=[N+]([O-])[C@H](O)[C@@H](O)Cc1ccc(C(F)(F)F)cc1: 0
- O=[N+]([O-])C[C@H](O)[C@H](O)c1ccc(C(F)(F)F)cc1: 9
- CO[C@](O)(C[N+](=O)[O-])c1ccc(C(F)(F)F)cc1: 25
- O=[N+]([O-])c1ccc(COCOCC(F)(F)F)cc1: 90